## Conformers (computed, gas phase, atoms numbered as in the SMILES, hydrogens last, ±0.1 kcal/mol)

### CO[C@@H]1OC[C@](O)(C(N)=O)[C@@](C#N)(/C=N\OB(O)O)[C@@H]1OC

conformer	shape	ΔE (kcal/mol)
1	C1-O2-C3-O4 -67°; C5-C6-O7-H29 -119°; C5-C6-C8-N9 -55°; C6-C8-N9-H30 -18°; C6-C11-C14-N15 -159°; O2 on C3 axial; O7 on C6 axial; C8 on C6 equatorial; C12 on C11 axial; C14 on C11 equatorial; O21 on C20 equatorial; hydrogen bond O7-H···O10 1.84 Å; hydrogen bond N9-H···N13 2.22 Å; hydrogen bond O19-H···N15 2.19 Å	0.00
2	C1-O2-C3-O4 -67°; C5-C6-O7-H29 26°; C5-C6-C8-N9 137°; C6-C8-N9-H30 -174°; C6-C11-C14-N15 -162°; O2 on C3 axial; O7 on C6 axial; C8 on C6 equatorial; C12 on C11 axial; C14 on C11 equatorial; O21 on C20 equatorial; hydrogen bond O7-H···O4 2.16 Å; hydrogen bond O19-H···N15 2.16 Å	3.88
3	C1-O2-C3-O4 -65°; C5-C6-O7-H29 26°; C5-C6-C8-N9 138°; C6-C8-N9-H30 -174°; C6-C11-C14-N15 -154°; O2 on C3 axial; O7 on C6 axial; C8 on C6 equatorial; C12 on C11 axial; C14 on C11 equatorial; O21 on C20 equatorial; hydrogen bond O7-H···O4 2.13 Å; hydrogen bond O18-H···N15 2.14 Å	4.51
4	C1-O2-C3-O4 -158°; C5-C6-O7-H29 118°; C5-C6-C8-N9 136°; C6-C8-N9-H30 -14°; C6-C11-C14-N15 78°; O2 on C3 axial; O7 on C6 axial; C8 on C6 equatorial; C12 on C11 axial; C14 on C11 equatorial; O21 on C20 equatorial; hydrogen bond O7-H···O16 1.83 Å; hydrogen bond O18-H···N15 2.16 Å	6.27

### CO[C@@H]1OC[C@@]2(C)CCCCC[C@@H]2S1

conformer	shape	ΔE (kcal/mol)
1	C1-O2-C3-O4 -67°; O2 on C3 equatorial; C7 on C6 axial; C8 on C6 equatorial; C12 on C13 equatorial	0.00
2	C1-O2-C3-O4 -68°; O2 on C3 equatorial; C7 on C6 axial; C8 on C6 equatorial; C12 on C13 equatorial	0.28
3	C1-O2-C3-O4 53°; O2 on C3 equatorial; C7 on C6 axial; C8 on C6 equatorial; C12 on C13 equatorial	0.75
4	C1-O2-C3-O4 -68°; O2 on C3 equatorial; C7 on C6 axial; C8 on C6 equatorial; C12 on C13 equatorial	1.10
5	C1-O2-C3-O4 -166°; O2 on C3 equatorial; C7 on C6 axial; C8 on C6 equatorial; C12 on C13 equatorial	1.35

### CO[C@@H]1OC[C@@]2(C)CCCCC[C@H]2S1

conformer	shape	ΔE (kcal/mol)
1	C1-O2-C3-O4 53°; O2 on C3 equatorial; C7 on C6 axial; C8 on C6 equatorial; C12 on C13 axial	0.00
2	C1-O2-C3-O4 63°	0.27
3	C1-O2-C3-O4 -62°; O2 on C3 axial; C7 on C6 equatorial; C8 on C6 axial; C12 on C13 equatorial	1.08
4	C1-O2-C3-O4 56°	1.25
5	C1-O2-C3-O4 63°	1.32